**Reaction energies, calculated (gas phase, 298.15 K, machine-learned potential, ±0.03 eV)**

{"reaction": "COCC(CCO)Cc1ccccc1 + methane (C) → CC(CCO)Cc1ccccc1 + dimethyl ether (COC)", "type": "exchange of groups with methane", "heat_of_reaction_ev": 0.293}
{"reaction": "CN(C)CNC(=O)C(N)C1CC1 + water (O) → CN(C)CN + NC(C(=O)O)C1CC1", "type": "hydrolysis of the C(=O)-N bond", "heat_of_reaction_ev": 0.300}
{"reaction": "Cc1ccc(C=CO)cc1 + hydrogen bromide (Br) → Cc1ccc(CC(O)Br)cc1", "type": "addition of hydrogen bromide to the C=C bond", "heat_of_reaction_ev": -0.660}
{"reaction": "CSC1CC1=O + hydroxylamine (NO) → CSC1CC1=NO + water (O)", "type": "oxime formation", "heat_of_reaction_ev": -0.529}